## Calculated electron affinities of radicals (isolated molecules, 298.15 K, machine-learned potential, ±0.02 eV)

radical              anion                 electron affinity (eV)
[O]Nc1nnsc1CS        [O-]Nc1nnsc1CS        1.549
O[N]c1nnsc1CS        O[N-]c1nnsc1CS        2.016
ONc1nnsc1C[S]        ONc1nnsc1C[S-]        3.095
CC([CH]C=O)CN(C)C    CC([CH-]C=O)CN(C)C    1.826
C=Cc1cccnc1[S]       C=Cc1cccnc1[S-]       2.700
C=CCCC(=O)C=C[S]     C=CCCC(=O)C=C[S-]     2.803
C1CC[N]CNCC1         C1CC[N-]CNCC1         1.037
CC([O])(O)CC#N       CC([O-])(O)CC#N       3.133
CC(O)(O)[CH]C#N      CC(O)(O)[CH-]C#N      2.094
CC(C)(C[O])C1CC1     CC(C)(C[O-])C1CC1     2.001
[CH2]C(=O)CCC(N)C#N  [CH2-]C(=O)CCC(N)C#N  2.484
CC(=O)[CH]CC(N)C#N   CC(=O)[CH-]CC(N)C#N   2.361
CC(=O)CC[C](N)C#N    CC(=O)CC[C-](N)C#N    1.018
CC(=O)CCC([NH])C#N   CC(=O)CCC([NH-])C#N   1.930
CSC(C)CC[S]          CSC(C)CC[S-]          2.124